Electron affinities of radicals, calculated (isolated molecules, 298.15 K, ±0.02 eV)

radical,anion,electron affinity (eV)
C[N]c1cccc(C(=O)c2ccc3cnsc3c2)c1,C[N-]c1cccc(C(=O)c2ccc3cnsc3c2)c1,2.114
CC(=O)O[CH]C(=O)CN,CC(=O)O[CH-]C(=O)CN,2.054
CC(=O)OCC(=O)[CH]N,CC(=O)OCC(=O)[CH-]N,1.373
CC(=O)OCC(=O)C[NH],CC(=O)OCC(=O)C[NH-],1.509
[CH2]C(=O)NCC=NCN,[CH2-]C(=O)NCC=NCN,1.702
CC(=O)[N]CC=NCN,CC(=O)[N-]CC=NCN,3.068
[C]#Cc1ccsc1,[C-]#Cc1ccsc1,3.125
CC(C)C1=C[N]C(Cc2ccccc2)=N1,CC(C)c1c[n-]c(Cc2ccccc2)n1,2.572
C[N]C(=O)NCS,C[N-]C(=O)NCS,2.651
CNC(=O)[N]CS,CNC(=O)[N-]CS,2.690
CNC(=O)NC[S],CNC(=O)NC[S-],2.714
CN(C)[CH]C(=O)c1cccc(-c2ccccc2)c1,CN(C)[CH-]C(=O)c1cccc(-c2ccccc2)c1,1.475
COC(=O)[CH]OC(=O)C(N)C(C)=O,COC(=O)[CH-]OC(=O)C(N)C(C)=O,2.238
COC(=O)COC(=O)[C](N)C(C)=O,COC(=O)COC(=O)[C-](N)C(C)=O,1.989
COC(=O)COC(=O)C([NH])C(C)=O,COC(=O)COC(=O)C([NH-])C(C)=O,1.716
[CH2]C(=O)C(N)C(=O)OCC(=O)OC,[CH2-]C(=O)C(N)C(=O)OCC(=O)OC,2.307
[C]#CC(=O)C=CCO,[C-]#CC(=O)C=CCO,3.972
C#CC(=O)C=CC[O],C#CC(=O)C=CC[O-],2.550